Computed bonds broken and formed (gas phase, 298.15 K, bond dissociation enthalpies in kJ/mol, from a machine-learned potential, ±2 kJ/mol)

O=CC1COC(=O)C1C1CO1 + chlorine, ClCl → chlorooxirane, ClC1CO1 + O=CC1COC(=O)C1Cl; broken C-C in O=CC1COC(=O)C1C1CO1 383.7, Cl-Cl in chlorine, ClCl 242.0; formed C-Cl in chlorooxirane, ClC1CO1 373.3, C-Cl in O=CC1COC(=O)C1Cl 314.8; ΔH 625.7 - 688.1 = -62.4 kJ/mol

NC[SiH2]Cc1ccc([N+](=O)[O-])cc1 + chlorine, ClCl → NC[SiH2]Cc1ccc([N+](=O)[O-])c(Cl)c1 + hydrogen chloride, Cl; broken C-H in NC[SiH2]Cc1ccc([N+](=O)[O-])cc1 481.8, Cl-Cl in chlorine, ClCl 242.0; formed C-Cl in NC[SiH2]Cc1ccc([N+](=O)[O-])c(Cl)c1 386.2, H-Cl in hydrogen chloride, Cl 431.1; ΔH 723.8 - 817.3 = -93.5 kJ/mol

CSc1ccc([N+](=O)[O-])o1 + hydrogen fluoride, F → CSc1ccc(F)o1 + O=[NH+][O-]; broken C-N in CSc1ccc([N+](=O)[O-])o1 311.1, F-H in hydrogen fluoride, F 570.3; formed C-F in CSc1ccc(F)o1 544.2, N-H in O=[NH+][O-] 294.5; ΔH 881.4 - 838.7 = 42.7 kJ/mol